Calculated positions (bohr), displacements from the relaxed shape (bohr), forces (hartree/bohr, ±0.00018) and work on the way back, half of force times distance (hartree), distorted molecules. Atoms in the order of the SMILES, hydrogens last

# O=C(COc1ccccc1)SCS

Positions:
O1 4.085 1.653 2.843
C2 3.521 0.828 1.298
C3 3.009 -1.955 0.729
O4 1.438 -2.679 -1.399
C5 -1.221 -2.405 -0.693
C6 -2.610 -3.127 -3.267
C7 -5.092 -3.161 -2.942
C8 -6.170 -2.078 -0.868
C9 -4.723 -1.286 1.515
C10 -1.979 -1.674 1.350
S11 2.867 2.444 -1.630
C12 3.574 5.790 -0.112
S13 6.783 6.367 0.154
H14 4.984 -2.793 0.226
H15 2.494 -2.771 2.410
H16 -1.588 -3.913 -4.497
H17 -6.366 -3.464 -4.517
H18 -8.409 -2.002 -0.495
H19 -5.584 -0.688 3.149
H20 -1.164 -0.878 3.034
H21 2.596 5.731 1.870
H22 2.893 7.026 -1.382
H23 7.229 4.557 2.228

Displacements:
O1 0.001 0.011 -0.375
C2 0.146 0.030 0.082
C3 -0.050 0.071 -0.062
O4 -0.054 -0.062 -0.133
C5 -0.154 -0.002 0.209
C6 -0.056 0.010 -0.320
C7 0.071 -0.168 -0.168
C8 0.138 0.042 -0.298
C9 0.088 0.101 0.063
C10 0.203 -0.159 0.045
S11 0.117 -0.206 -0.147
C12 0.033 0.106 0.022
S13 -0.083 0.012 -0.036
H14 0.065 -0.014 -0.102
H15 0.074 0.112 -0.143
H16 0.044 -0.103 0.143
H17 -0.059 0.102 -0.151
H18 -0.067 0.009 -0.059
H19 0.089 0.010 -0.020
H20 -0.099 0.027 0.135
H21 -0.007 -0.115 0.187
H22 0.122 -0.058 0.041
H23 0.004 -0.234 0.086

Forces:
O1 0.2465 0.3393 0.6817
C2 -0.2546 -0.3451 -0.6771
C3 0.0586 -0.0299 -0.0562
O4 -0.0130 0.0258 0.0555
C5 0.1103 -0.0855 -0.2696
C6 -0.0187 0.0628 0.1952
C7 -0.0355 0.0149 -0.0436
C8 -0.0475 0.0380 0.1436
C9 0.0038 -0.0584 -0.1299
C10 -0.1321 0.0844 0.1744
S11 -0.0024 0.0525 -0.0095
C12 -0.0122 -0.0865 0.0589
S13 0.0356 -0.0253 0.0422
H14 -0.0323 0.0152 0.0086
H15 -0.0192 -0.0270 0.0406
H16 0.0791 -0.0541 -0.1022
H17 0.0012 -0.0114 -0.0006
H18 0.0556 -0.0014 -0.0194
H19 -0.0209 0.0146 0.0304
H20 0.0216 -0.0087 -0.0037
H21 0.0141 0.0064 -0.0434
H22 -0.0323 0.0452 -0.0386
H23 -0.0059 0.0343 -0.0377

Work:
O1 0.1258
C2 0.0515
C3 0.0008
O4 0.0041
C5 0.0366
C6 0.0304
C7 -0.0012
C8 0.0239
C9 0.0069
C10 0.0162
S11 0.0048
C12 0.0041
S13 0.0024
H14 0.0016
H15 0.0051
H16 0.0028
H17 0.0006
H18 0.0013
H19 0.0012
H20 0.0014
H21 0.0045
H22 0.0041
H23 0.0056

Sum of the work: 0.3346 hartree. Energy above the relaxed shape: 0.2997 hartree

# O=[N+]([O-])c1ccc(-c2ccn[nH]2)cc1

Positions:
O1 -3.749 -6.366 4.776
N2 -2.378 -6.400 2.869
O3 -1.888 -8.345 1.949
C4 -1.389 -4.019 1.801
C5 -0.014 -4.197 -0.362
C6 1.005 -1.831 -1.414
C7 -0.002 0.420 -0.388
C8 1.059 2.776 -1.249
C9 1.526 5.231 -0.255
C10 2.292 6.775 -2.103
N11 2.414 5.452 -4.365
N12 1.632 3.216 -3.703
C13 -1.386 0.554 1.872
C14 -2.271 -1.838 3.034
H15 0.590 -5.871 -1.174
H16 2.193 -1.897 -2.792
H17 1.289 5.695 1.869
H18 2.907 8.603 -2.033
H19 1.451 1.859 -5.227
H20 -1.839 2.312 2.727
H21 -3.383 -1.797 4.625

Displacements:
O1 -0.012 -0.016 0.047
N2 0.005 0.056 0.008
O3 -0.167 0.065 0.129
C4 0.099 0.046 0.014
C5 -0.039 -0.073 -0.013
C6 0.140 0.023 -0.060
C7 -0.184 -0.030 -0.136
C8 0.012 -0.072 0.053
C9 0.080 0.051 -0.064
C10 -0.012 0.038 0.064
N11 -0.006 -0.045 -0.016
N12 -0.039 0.070 0.068
C13 -0.037 0.116 -0.030
C14 -0.084 -0.022 0.096
H15 0.050 0.044 0.000
H16 0.090 -0.010 0.187
H17 0.078 0.038 0.100
H18 0.061 -0.093 0.063
H19 -0.038 -0.017 -0.059
H20 0.068 0.103 -0.022
H21 -0.010 0.061 0.031

Forces:
O1 0.0055 0.0290 -0.0039
N2 -0.0347 0.0285 0.0561
O3 0.0343 -0.0619 -0.0554
C4 -0.0408 -0.0040 0.0295
C5 0.0364 0.0819 -0.0189
C6 -0.1256 -0.0360 0.1160
C7 0.0354 0.0030 0.0186
C8 0.0061 0.0547 -0.0232
C9 -0.0298 -0.0355 0.0993
C10 0.0085 -0.0362 -0.0589
N11 0.0005 0.0360 0.0262
N12 -0.0084 -0.0747 -0.0601
C13 -0.0228 -0.0803 0.0113
C14 0.0628 0.0559 -0.0766
H15 0.0049 -0.0332 -0.0080
H16 0.0724 -0.0004 -0.0859
H17 0.0055 -0.0063 -0.0430
H18 0.0117 0.0423 0.0013
H19 0.0038 0.0331 0.0413
H20 -0.0044 0.0113 0.0021
H21 -0.0211 -0.0068 0.0323

Work:
O1 0.0004
N2 -0.0009
O3 0.0084
C4 0.0019
C5 0.0036
C6 0.0127
C7 0.0046
C8 0.0025
C9 0.0053
C10 0.0026
N11 0.0010
N12 0.0045
C13 0.0044
C14 0.0069
H15 0.0006
H16 0.0048
H17 0.0021
H18 0.0016
H19 0.0016
H20 -0.0004
H21 -0.0004

Sum of the work: 0.0677 hartree. Energy above the relaxed shape: 0.0678 hartree